**Tautomeric equilibria (computed, gas phase, 298.15 K, ±1.7 kJ/mol)**

tautomer A: tautomer B; ΔH (A to B) (kJ/mol); ΔG (A to B) (kJ/mol)
COC(=O)C1CC(=O)N1: COC(O)=C1CC(O)=N1; 181.0; 180.7
COC(=O)C1CC(=O)N1: COC(O)=C1C=C(O)N1; 256.2; 254.6
COC(=O)C1CC(=O)N1: COC(O)=C1CC(=O)N1; 123.2; 121.2
COC(=O)C1CC(=O)N1: COC(=O)C1CC(O)=N1; 65.8; 67.3
COC(=O)C1CNC1=O: COC(O)=C1CN=C1O; 173.0; 172.3
COC(=O)C1CNC1=O: COC(=O)C1=C(O)NC1; 88.9; 90.5
COC(=O)C1CNC1=O: COC(=O)C1CN=C1O; 70.3; 71.8
COC(=O)C1CNC1=O: COC(O)=C1CNC1=O; 89.4; 90.1
COC1CC(=O)N1: COC1CC(O)=N1; 63.8; 64.9
COC1CC(=O)N1: COC1C=C(O)N1; 135.0; 135.7
COCC1NC(=O)C1N: COCC1NC(O)C1=N; 93.7; 95.0
COCC1NC(=O)C1N: COCC1=C(N)C(O)N1; 126.0; 122.6
COCC1NC(=O)C1N: COCC1N=C(O)C1N; 69.1; 67.5
COCC1NC(=O)C1N: COCC1NC(O)=C1N; 125.7; 122.8
CS(=O)(=O)C1CC(=O)N1: CS(=O)(=O)C1CC(O)=N1; 55.0; 56.7
CS(=O)(=O)C1CC(=O)N1: CS(=O)(=O)C1C=C(O)N1; 122.3; 122.9
CS(=O)(=O)C1CNC1=O: CS(=O)(=O)C1=C(O)NC1; 104.4; 104.6
CS(=O)(=O)C1CNC1=O: CS(=O)(=O)C1CN=C1O; 71.5; 71.3
CS(=O)C1CNC1=O: CS(=O)C1CN=C1O; 67.3; 69.6
CS(=O)C1CNC1=O: CS(=O)C1=C(O)NC1; 114.0; 113.7
CSC1C(=O)NC1CF: CSC1=C(O)NC1CF; 113.8; 113.0
CSC1C(=O)NC1CF: CSC1C(O)=NC1CF; 63.2; 65.1
CSC1C(=O)NC1CO: CSC1C(O)=NC1CO; 59.4; 60.3
CSC1C(=O)NC1CO: CSC1=C(O)NC1CO; 106.4; 106.1
NC(=O)C1CC(=O)N1: NC(O)=C1C=C(O)N1; 244.7; 242.4
NC(=O)C1CC(=O)N1: N=C(O)C1C=C(O)N1; 179.2; 181.6
NC(=O)C1CC(=O)N1: NC(O)=C1CC(=O)N1; 111.9; 111.2
NC(=O)C1CC(=O)N1: N=C(O)C1CC(=O)N1; 48.9; 50.4
NC1CNC1=O: NC1=C(O)NC1; 125.5; 126.5
NC1CNC1=O: N=C1CNC1O; 93.9; 96.0
NC1CNC1=O: NC1CN=C1O; 66.5; 68.3
NC1CNC1=O: NC1=CNC1O; 126.3; 127.1
NCC1NC(=O)C1S: NCC1NC(O)C1=S; 106.3; 112.7
NCC1NC(=O)C1S: NCC1NC(O)=C1S; 114.3; 116.1
NCC1NC(=O)C1S: NCC1=C(S)C(O)N1; 122.8; 121.7
NCC1NC(=O)C1S: NCC1N=C(O)C1S; 58.0; 64.7